Vibrations, computed (isolated molecules, harmonic)

**CO/C(Cc1ccncc1)=N/CCC#N, C11H13N3O**

Frequencies (harmonic, cm-1): 16, 31, 42, 62, 81, 142, 174, 183, 200, 222, 259, 309, 337, 372, 383, 420, 456, 498, 524, 583, 621, 679, 707, 744, 801, 832, 851, 854, 885, 907, 951, 982, 1004, 1009, 1018, 1057, 1088, 1094, 1109, 1120, 1185, 1202, 1221, 1229, 1240, 1244, 1259, 1271, 1314, 1353, 1361, 1381, 1395, 1447, 1470, 1476, 1484, 1491, 1508, 1522, 1532, 1610, 1647, 1728, 2295, 3035, 3058, 3070, 3070, 3093, 3118, 3124, 3138, 3171, 3172, 3173, 3189, 3192
Zero-point energy: 143.1 kcal/mol
Entropy at 298.15 K (vibrations below 60 cm^-1 counted as 60): 505.3 J/(mol K)
Rotational constants (GHz): 0.852, 0.403, 0.325

**CC(C)C1CCN(S(C)(=O)=O)CC1, C9H19NO2S**

Frequencies (harmonic, cm-1): 44, 48, 72, 134, 144, 192, 203, 212, 248, 255, 270, 282, 338, 344, 398, 404, 412, 471, 480, 481, 500, 526, 564, 713, 792, 825, 826, 878, 929, 954, 963, 971, 976, 977, 979, 1013, 1050, 1087, 1102, 1116, 1161, 1189, 1190, 1199, 1212, 1222, 1274, 1290, 1308, 1334, 1352, 1355, 1356, 1381, 1383, 1386, 1406, 1407, 1408, 1420, 1425, 1464, 1470, 1479, 1492, 1494, 1501, 1506, 1512, 1513, 1526, 2960, 2960, 2971, 3008, 3028, 3031, 3035, 3039, 3059, 3098, 3100, 3101, 3105, 3124, 3126, 3133, 3134, 3164, 3166
Zero-point energy: 177.5 kcal/mol
Entropy at 298.15 K (vibrations below 60 cm^-1 counted as 60): 490.6 J/(mol K)
Rotational constants (GHz): 1.817, 0.337, 0.311

**CC(=O)Nc1ccc(CC[C@@]2(/C=N/O)CN2)c(B(O)O)c1, C13H18BN3O4**

Frequencies (harmonic, cm-1): 40, 48, 54, 68, 89, 95, 101, 116, 126, 132, 144, 158, 191, 214, 235, 263, 281, 317, 329, 340, 366, 378, 420, 437, 468, 470, 488, 513, 522, 549, 563, 584, 598, 613, 639, 647, 695, 723, 750, 766, 781, 833, 835, 864, 896, 912, 927, 937, 960, 970, 974, 980, 997, 1006, 1017, 1028, 1036, 1043, 1061, 1089, 1108, 1137, 1145, 1175, 1179, 1227, 1232, 1260, 1270, 1273, 1297, 1302, 1325, 1343, 1360, 1384, 1392, 1408, 1409, 1419, 1449, 1479, 1480, 1488, 1496, 1502, 1513, 1523, 1553, 1625, 1656, 1688, 1731, 3027, 3042, 3059, 3086, 3095, 3110, 3138, 3143, 3152, 3163, 3185, 3190, 3236, 3489, 3594, 3619, 3644, 3841
Zero-point energy: 197.7 kcal/mol
Entropy at 298.15 K (vibrations below 60 cm^-1 counted as 60): 615.6 J/(mol K)
Rotational constants (GHz): 0.498, 0.227, 0.216

**CC(=O)Nc1ccc(CC[C@@]2(/C=N\O)CN2)c(B(O)O)c1, C13H18BN3O4**

Frequencies (harmonic, cm-1): 16, 22, 30, 36, 43, 47, 60, 85, 101, 111, 129, 161, 175, 201, 220, 255, 300, 315, 334, 350, 360, 392, 409, 413, 425, 437, 492, 518, 521, 534, 554, 558, 592, 607, 632, 651, 680, 691, 717, 764, 772, 795, 819, 846, 868, 898, 914, 922, 932, 947, 963, 973, 974, 1002, 1008, 1025, 1026, 1044, 1058, 1060, 1092, 1115, 1132, 1171, 1200, 1232, 1252, 1265, 1276, 1277, 1302, 1307, 1324, 1333, 1352, 1364, 1381, 1383, 1397, 1408, 1416, 1449, 1479, 1490, 1499, 1508, 1523, 1526, 1565, 1630, 1658, 1705, 1754, 3032, 3036, 3058, 3107, 3123, 3134, 3140, 3153, 3160, 3178, 3184, 3227, 3229, 3523, 3643, 3844, 3846, 3877
Zero-point energy: 197.3 kcal/mol
Entropy at 298.15 K (vibrations below 60 cm^-1 counted as 60): 642.0 J/(mol K)
Rotational constants (GHz): 0.619, 0.132, 0.124

**CN[C@@H]1C[C@@](N)(C(F)F)c2ncccc21, C10H13F2N3**

Frequencies (harmonic, cm-1): 65, 81, 90, 101, 125, 171, 214, 224, 237, 280, 290, 321, 343, 383, 417, 462, 502, 522, 546, 576, 601, 642, 682, 740, 783, 810, 815, 845, 910, 947, 969, 985, 1002, 1020, 1027, 1060, 1098, 1106, 1114, 1145, 1150, 1154, 1173, 1187, 1216, 1251, 1268, 1273, 1313, 1323, 1335, 1359, 1371, 1384, 1417, 1458, 1461, 1488, 1494, 1499, 1504, 1528, 1630, 1638, 1664, 2987, 3032, 3044, 3079, 3104, 3108, 3127, 3178, 3195, 3210, 3488, 3504, 3572
Zero-point energy: 143.6 kcal/mol
Entropy at 298.15 K (vibrations below 60 cm^-1 counted as 60): 479.7 J/(mol K)
Rotational constants (GHz): 0.733, 0.598, 0.409

**CN[C@@H]1C[C@](N)(C(F)F)c2ncccc21, C10H13F2N3**

Frequencies (harmonic, cm-1): 65, 71, 92, 106, 132, 165, 211, 227, 241, 278, 304, 316, 353, 377, 411, 458, 494, 532, 566, 574, 601, 670, 686, 757, 801, 804, 815, 859, 882, 906, 956, 970, 1000, 1009, 1024, 1065, 1087, 1102, 1116, 1134, 1151, 1169, 1171, 1203, 1210, 1232, 1262, 1284, 1287, 1315, 1344, 1367, 1370, 1386, 1414, 1459, 1473, 1488, 1500, 1501, 1504, 1528, 1637, 1638, 1650, 2983, 3043, 3073, 3075, 3106, 3125, 3127, 3179, 3195, 3210, 3488, 3525, 3582
Zero-point energy: 143.6 kcal/mol
Entropy at 298.15 K (vibrations below 60 cm^-1 counted as 60): 479.3 J/(mol K)
Rotational constants (GHz): 0.740, 0.620, 0.417